Bond strengths, calculated (gas phase, 298.15 K, machine-learned potential, ±0.5 kcal/mol)

**CC(C)(C)CC(N)CN**

bond: radicals formed; bond dissociation enthalpy (kcal/mol)
C-H: [CH2]C(C)(C)CC(N)CN + hydrogen atom ([H]); 101.6
N-H: CC(C)(C)CC(N)C[NH] + hydrogen atom ([H]); 100.7
N-H: CC(C)(C)CC([NH])CN + hydrogen atom ([H]); 100.6
C-H: CC(C)(C)[CH]C(N)CN + hydrogen atom ([H]); 98.7
C-H: CC(C)(C)CC(N)[CH]N + hydrogen atom ([H]); 92.3
C-H: CC(C)(C)C[C](N)CN + hydrogen atom ([H]); 90.6
C-N: [CH2]C(N)CC(C)(C)C + amino radical ([NH2]); 87.0
C-N: CC(C)(C)C[CH]CN + amino radical ([NH2]); 85.6
C-C: methyl radical ([CH3]) + C[C](C)CC(N)CN; 85.4
C-C: tert-butyl radical (C[C](C)C) + [CH2]C(N)CN; 84.6
C-C: [CH2]C(C)(C)C + N[CH]CN; 80.0
C-C: CC(C)(C)C[CH]N + [CH2]N; 74.7

**CC(C)C(N)Cc1ccc(C#N)cc1**

C-C: CC(C)C(N)Cc1cc[c]cc1 + [C]#N; 134.3
C-H: CC(C)C(N)Cc1c[c]c(C#N)cc1 + hydrogen atom ([H]); 114.3
C-H: CC(C)C(N)Cc1[c]cc(C#N)cc1 + hydrogen atom ([H]); 113.1
C-C: [CH2]C(N)C(C)C + N#Cc1cc[c]cc1; 104.7
C-H: [CH2]C(C)C(N)Cc1ccc(C#N)cc1 + hydrogen atom ([H]); 101.3
N-H: CC(C)C([NH])Cc1ccc(C#N)cc1 + hydrogen atom ([H]); 100.5
C-H: C[C](C)C(N)Cc1ccc(C#N)cc1 + hydrogen atom ([H]); 95.9
C-H: CC(C)[C](N)Cc1ccc(C#N)cc1 + hydrogen atom ([H]); 91.0
C-H: CC(C)C(N)[CH]c1ccc(C#N)cc1 + hydrogen atom ([H]); 87.9
C-C: methyl radical ([CH3]) + C[CH]C(N)Cc1ccc(C#N)cc1; 87.4
C-N: CC(C)[CH]Cc1ccc(C#N)cc1 + amino radical ([NH2]); 86.3
C-C: isopropyl radical (C[CH]C) + N#Cc1ccc(C[CH]N)cc1; 80.3
C-C: CC(C)[CH]N + [CH2]c1ccc(C#N)cc1; 70.6

**CC(C)CC(C)N**

C-H: [CH2]C(N)CC(C)C + hydrogen atom ([H]); 102.0
C-H: [CH2]C(C)CC(C)N + hydrogen atom ([H]); 101.6
N-H: CC(C)CC(C)[NH] + hydrogen atom ([H]); 100.4
C-H: CC(C)[CH]C(C)N + hydrogen atom ([H]); 99.8
C-H: C[C](C)CC(C)N + hydrogen atom ([H]); 96.3
C-H: C[C](N)CC(C)C + hydrogen atom ([H]); 90.8
C-C: isopropyl radical (C[CH]C) + [CH2]C(C)N; 87.8
C-C: methyl radical ([CH3]) + C[CH]CC(C)N; 87.4
C-N: C[CH]CC(C)C + amino radical ([NH2]); 85.5
C-C: CC(C)C[CH]N + methyl radical ([CH3]); 82.8
C-C: [CH2]C(C)C + C[CH]N; 82.2

**CC(C)CC(N)C(C)(C)C**

C-H: [CH2]C(C)CC(N)C(C)(C)C + hydrogen atom ([H]); 101.8
C-H: [CH2]C(C)(C)C(N)CC(C)C + hydrogen atom ([H]); 101.3
N-H: CC(C)CC([NH])C(C)(C)C + hydrogen atom ([H]); 100.2
C-H: CC(C)[CH]C(N)C(C)(C)C + hydrogen atom ([H]); 98.2
C-H: C[C](C)CC(N)C(C)(C)C + hydrogen atom ([H]); 95.7
C-H: CC(C)C[C](N)C(C)(C)C + hydrogen atom ([H]); 90.4
C-C: methyl radical ([CH3]) + C[CH]CC(N)C(C)(C)C; 88.0
C-C: isopropyl radical (C[CH]C) + [CH2]C(N)C(C)(C)C; 86.1
C-C: C[C](C)C(N)CC(C)C + methyl radical ([CH3]); 85.8
C-N: CC(C)C[CH]C(C)(C)C + amino radical ([NH2]); 84.3
C-C: [CH2]C(C)C + CC(C)(C)[CH]N; 80.6
C-C: CC(C)C[CH]N + tert-butyl radical (C[C](C)C); 77.3